**Proton affinities, computed (gas phase, 298.15 K, machine-learned potential, ±0.02 eV)**

**COC(=O)c1ccc(C(F)(F)F)[nH]1**

ion formed: atom | proton affinity (eV)
- COC(=[OH+])c1ccc(C(F)(F)F)[nH]1: O | 8.611
- C[OH+]C(=O)c1ccc(C(F)(F)F)[nH]1: O | 7.635

**COC(=O)c1ccc(C)[nH]1**

- COC(=[OH+])c1ccc(C)[nH]1: O | 9.102
- C[OH+]C(=O)c1ccc(C)[nH]1: O | 8.111

**COC(=O)c1ccc(C2CC2)[nH]1**

- COC(=[OH+])c1ccc(C2CC2)[nH]1: O | 9.214

**COC(=O)c1ccc(F)[nH]1**

- COC(=[OH+])c1ccc(F)[nH]1: O | 8.848
- C[OH+]C(=O)c1ccc(F)[nH]1: O | 7.854